# Bonds broken and formed, computed (isolated molecules, 298.15 K, bond dissociation enthalpies in kcal/mol, from a machine-learned potential, ±0.5 kcal/mol)

CC(=O)NCCC(C)C + water, O -> CC(=O)NCCC(C)CO + hydrogen, [H][H]: ΔH 21.3 kcal/mol
  broken: C-H in CC(=O)NCCC(C)C 101.6, O-H in water, O 118.6
  formed: C-O in CC(=O)NCCC(C)CO 94.8, H-H in hydrogen, [H][H] 104.1

CC(=O)NCCC(C)C=O + hydrogen fluoride, F -> CC(C=O)CCF + acetamide, CC(N)=O: ΔH 8.4 kcal/mol
  broken: C-N in CC(=O)NCCC(C)C=O 97.6, F-H in hydrogen fluoride, F 136.3
  formed: C-F in CC(C=O)CCF 113.9, N-H in acetamide, CC(N)=O 111.6